Relaxed molecules, calculated positions (Å). Atoms in the order of the SMILES, hydrogens last

## Fc1ccc([C@H]2C[C@@H]2/C=C\C(F)(F)F)cc1

Bonds of each atom but hydrogen, with their lengths:
F1: C2 1.344
C2: F1 1.344, C3 1.382, C16 1.382
C3: C2 1.382, C4 1.389, H17 1.080
C4: C3 1.389, C5 1.397, H18 1.082
C5: C4 1.397, C6 1.483, C15 1.395
C6: C5 1.483, C7 1.498, C8 1.521, H19 1.082
C7: C6 1.498, C8 1.507, H20 1.079, H21 1.080
C8: C6 1.521, C7 1.507, C9 1.467, H22 1.080
C9: C8 1.467, C10 1.334, H23 1.085
C10: C9 1.334, C11 1.494, H24 1.079
C11: C10 1.494, F12 1.341, F13 1.343, F14 1.338
F12: C11 1.341
F13: C11 1.343
F14: C11 1.338
C15: C5 1.395, C16 1.392, H25 1.081
C16: C2 1.382, C15 1.392, H26 1.079

Double bond: C9=C10
Aromatic bonds: C2:C3, C2:C16, C3:C4, C4:C5, C5:C15, C15:C16

Angles: F1–C2–C3 119°, F1–C2–C16 119°, C3–C2–C16 122°, C2–C3–C4 119°, C3–C4–C5 121°, C4–C5–C6 122°, C4–C5–C15 118°, C6–C5–C15 119°, C5–C6–C7 121°, C5–C6–C8 120°, C7–C6–C8 60°, C6–C7–C8 61°, C6–C8–C7 59°, C6–C8–C9 118°, C7–C8–C9 118°, C8–C9–C10 127°, C9–C10–C11 123°, C10–C11–F12 113°, C10–C11–F13 113°, C10–C11–F14 111°, F12–C11–F13 106°, F12–C11–F14 107°, F13–C11–F14 107°, C5–C15–C16 121°, C2–C16–C15 118°

atom,x (Å),y (Å),z (Å)
F1,-3.189,-4.079,-0.026
C2,-2.252,-3.140,-0.241
C3,-2.639,-1.816,-0.327
C4,-1.666,-0.850,-0.551
C5,-0.320,-1.199,-0.686
C6,0.737,-0.187,-0.928
C7,0.470,1.033,-1.756
C8,0.646,1.180,-0.267
C9,1.886,1.785,0.232
C10,2.029,2.522,1.335
C11,0.900,2.854,2.255
F12,0.345,1.765,2.807
F13,-0.095,3.512,1.638
F14,1.321,3.631,3.259
C15,0.029,-2.546,-0.589
C16,-0.932,-3.528,-0.368
H17,-3.681,-1.553,-0.219
H18,-1.970,0.186,-0.618
H19,1.737,-0.595,-0.996
H20,-0.527,1.158,-2.150
H21,1.264,1.399,-2.390
H22,-0.249,1.354,0.311
H23,2.773,1.604,-0.366
H24,2.988,2.922,1.625
H25,1.066,-2.836,-0.689
H26,-0.669,-4.572,-0.294

## CC(C)/C(=C/C#N)C1CC1

Bonds of each atom but hydrogen, with their lengths:
C1: C2 1.529, H11 1.089, H12 1.090, H13 1.090
C2: C1 1.529, C3 1.528, C4 1.513, H14 1.092
C3: C2 1.528, H15 1.090, H16 1.090, H17 1.090
C4: C2 1.513, C5 1.348, C8 1.479
C5: C4 1.348, C6 1.426, H18 1.081
C6: C5 1.426, N7 1.159
N7: C6 1.159
C8: C4 1.479, C9 1.513, C10 1.514, H19 1.079
C9: C8 1.513, C10 1.492, H20 1.080, H21 1.078
C10: C8 1.514, C9 1.492, H22 1.079, H23 1.078

Double bond: C4=C5
Triple bond: C6#N7

Angles: C1–C2–C3 111°, C1–C2–C4 111°, C3–C2–C4 111°, C2–C4–C5 118°, C2–C4–C8 116°, C5–C4–C8 126°, C4–C5–C6 126°, C5–C6–N7 178°, C4–C8–C9 123°, C4–C8–C10 123°, C9–C8–C10 59°, C8–C9–C10 61°, C8–C10–C9 60°

atom,x (Å),y (Å),z (Å)
C1,0.915,0.433,-2.137
C2,-0.100,1.014,-1.152
C3,0.448,2.271,-0.478
C4,-0.530,-0.017,-0.132
C5,-1.829,-0.375,-0.110
C6,-2.421,-1.326,0.773
N7,-2.943,-2.093,1.467
C8,0.538,-0.536,0.750
C9,0.592,-1.971,1.228
C10,0.311,-0.881,2.207
H11,1.163,1.176,-2.894
H12,0.516,-0.449,-2.637
H13,1.840,0.150,-1.635
H14,-0.990,1.297,-1.718
H15,-0.279,2.695,0.214
H16,0.685,3.022,-1.231
H17,1.361,2.058,0.079
H18,-2.515,0.080,-0.811
H19,1.505,-0.104,0.546
H20,1.566,-2.437,1.238
H21,-0.227,-2.616,0.954
H22,1.089,-0.591,2.896
H23,-0.696,-0.800,2.583